Bond dissociation enthalpy by substituent, calculated (isolated molecules, 298.15 K, ±0.02 eV)

{"substituent": "vinyl", "molecule": "C=CCC(N)Cc1ccccc1", "product": "C=C[CH]C(N)Cc1ccccc1 + [H]", "bond_dissociation_enthalpy_ev": 3.754}
{"substituent": "phenyl", "molecule": "NC(Cc1ccccc1)Cc1ccccc1", "product": "NC([CH]c1ccccc1)Cc1ccccc1 + [H]", "bond_dissociation_enthalpy_ev": 3.880}
{"substituent": "ethynyl", "molecule": "C#CCC(N)Cc1ccccc1", "product": "C#C[CH]C(N)Cc1ccccc1 + [H]", "bond_dissociation_enthalpy_ev": 3.905}
{"substituent": "amino", "molecule": "NCC(N)Cc1ccccc1", "product": "N[CH]C(N)Cc1ccccc1 + [H]", "bond_dissociation_enthalpy_ev": 3.969}
{"substituent": "methylthio", "molecule": "CSCC(N)Cc1ccccc1", "product": "CS[CH]C(N)Cc1ccccc1 + [H]", "bond_dissociation_enthalpy_ev": 4.044}
{"substituent": "mercapto", "molecule": "NC(CS)Cc1ccccc1", "product": "NC([CH]S)Cc1ccccc1 + [H]", "bond_dissociation_enthalpy_ev": 4.044}
{"substituent": "dimethylamino", "molecule": "CN(C)CC(N)Cc1ccccc1", "product": "CN(C)[CH]C(N)Cc1ccccc1 + [H]", "bond_dissociation_enthalpy_ev": 4.051}
{"substituent": "cyano", "molecule": "N#CCC(N)Cc1ccccc1", "product": "N#C[CH]C(N)Cc1ccccc1 + [H]", "bond_dissociation_enthalpy_ev": 4.074}
{"substituent": "carbamoyl", "molecule": "NC(=O)CC(N)Cc1ccccc1", "product": "NC(=O)[CH]C(N)Cc1ccccc1 + [H]", "bond_dissociation_enthalpy_ev": 4.167}
{"substituent": "methoxycarbonyl", "molecule": "COC(=O)CC(N)Cc1ccccc1", "product": "COC(=O)[CH]C(N)Cc1ccccc1 + [H]", "bond_dissociation_enthalpy_ev": 4.173}
{"substituent": "acetoxy", "molecule": "CC(=O)OCC(N)Cc1ccccc1", "product": "CC(=O)O[CH]C(N)Cc1ccccc1 + [H]", "bond_dissociation_enthalpy_ev": 4.272}
{"substituent": "chloro", "molecule": "NC(CCl)Cc1ccccc1", "product": "NC([CH]Cl)Cc1ccccc1 + [H]", "bond_dissociation_enthalpy_ev": 4.274}
{"substituent": "benzyl", "molecule": "NC(CCc1ccccc1)Cc1ccccc1", "product": "NC([CH]Cc1ccccc1)Cc1ccccc1 + [H]", "bond_dissociation_enthalpy_ev": 4.281}
{"substituent": "ethyl", "molecule": "CCCC(N)Cc1ccccc1", "product": "CC[CH]C(N)Cc1ccccc1 + [H]", "bond_dissociation_enthalpy_ev": 4.300}
{"substituent": "bromo", "molecule": "NC(CBr)Cc1ccccc1", "product": "NC([CH]Br)Cc1ccccc1 + [H]", "bond_dissociation_enthalpy_ev": 4.304}
{"substituent": "isopropyl", "molecule": "CC(C)CC(N)Cc1ccccc1", "product": "CC(C)[CH]C(N)Cc1ccccc1 + [H]", "bond_dissociation_enthalpy_ev": 4.315}
{"substituent": "aminomethyl", "molecule": "NCCC(N)Cc1ccccc1", "product": "NC[CH]C(N)Cc1ccccc1 + [H]", "bond_dissociation_enthalpy_ev": 4.315}
{"substituent": "hydroxymethyl", "molecule": "NC(CCO)Cc1ccccc1", "product": "NC([CH]CO)Cc1ccccc1 + [H]", "bond_dissociation_enthalpy_ev": 4.341}
{"substituent": "methylsulfonyl", "molecule": "CS(=O)(=O)CC(N)Cc1ccccc1", "product": "CS(=O)(=O)[CH]C(N)Cc1ccccc1 + [H]", "bond_dissociation_enthalpy_ev": 4.378}
{"substituent": "fluoro", "molecule": "NC(CF)Cc1ccccc1", "product": "NC([CH]F)Cc1ccccc1 + [H]", "bond_dissociation_enthalpy_ev": 4.379}

{"substituent": "methylthio", "molecule": "CSc1cocc1C=O", "product": "CSc1co[c]c1C=O + [H]", "bond_dissociation_enthalpy_ev": 5.153}
{"substituent": "hydroxy", "molecule": "O=Cc1cocc1O", "product": "O=Cc1[c]occ1O + [H]", "bond_dissociation_enthalpy_ev": 5.160}
{"substituent": "ethyl", "molecule": "CCc1cocc1C=O", "product": "CCc1co[c]c1C=O + [H]", "bond_dissociation_enthalpy_ev": 5.172}
{"substituent": "methyl", "molecule": "Cc1cocc1C=O", "product": "Cc1co[c]c1C=O + [H]", "bond_dissociation_enthalpy_ev": 5.174}
{"substituent": "acetamido", "molecule": "CC(=O)Nc1cocc1C=O", "product": "CC(=O)Nc1co[c]c1C=O + [H]", "bond_dissociation_enthalpy_ev": 5.180}
{"substituent": "acetoxy", "molecule": "CC(=O)Oc1cocc1C=O", "product": "CC(=O)Oc1co[c]c1C=O + [H]", "bond_dissociation_enthalpy_ev": 5.181}
{"substituent": "hydroxymethyl", "molecule": "O=Cc1cocc1CO", "product": "O=Cc1[c]occ1CO + [H]", "bond_dissociation_enthalpy_ev": 5.181}
{"substituent": "mercapto", "molecule": "O=Cc1cocc1S", "product": "O=Cc1[c]occ1S + [H]", "bond_dissociation_enthalpy_ev": 5.184}
{"substituent": "carbamoyl", "molecule": "NC(=O)c1cocc1C=O", "product": "NC(=O)c1co[c]c1C=O + [H]", "bond_dissociation_enthalpy_ev": 5.188}
{"substituent": "carboxy", "molecule": "O=Cc1cocc1C(=O)O", "product": "O=Cc1[c]occ1C(=O)O + [H]", "bond_dissociation_enthalpy_ev": 5.204}
{"substituent": "formyl", "molecule": "O=Cc1cocc1C=O", "product": "O=Cc1[c]occ1C=O + [H]", "bond_dissociation_enthalpy_ev": 5.211}
{"substituent": "fluoro", "molecule": "O=Cc1cocc1F", "product": "O=Cc1[c]occ1F + [H]", "bond_dissociation_enthalpy_ev": 5.215}
{"substituent": "methylsulfonyl", "molecule": "CS(=O)(=O)c1cocc1C=O", "product": "CS(=O)(=O)c1co[c]c1C=O + [H]", "bond_dissociation_enthalpy_ev": 5.217}
{"substituent": "methoxy", "molecule": "COc1cocc1C=O", "product": "COc1co[c]c1C=O + [H]", "bond_dissociation_enthalpy_ev": 5.218}
{"substituent": "amino", "molecule": "Nc1cocc1C=O", "product": "Nc1co[c]c1C=O + [H]", "bond_dissociation_enthalpy_ev": 5.219}
{"substituent": "bromo", "molecule": "O=Cc1cocc1Br", "product": "O=Cc1[c]occ1Br + [H]", "bond_dissociation_enthalpy_ev": 5.225}
{"substituent": "chloro", "molecule": "O=Cc1cocc1Cl", "product": "O=Cc1[c]occ1Cl + [H]", "bond_dissociation_enthalpy_ev": 5.228}
{"substituent": "acetyl", "molecule": "CC(=O)c1cocc1C=O", "product": "CC(=O)c1co[c]c1C=O + [H]", "bond_dissociation_enthalpy_ev": 5.257}
{"substituent": "cyano", "molecule": "N#Cc1cocc1C=O", "product": "N#Cc1co[c]c1C=O + [H]", "bond_dissociation_enthalpy_ev": 5.267}
{"substituent": "methoxycarbonyl", "molecule": "COC(=O)c1cocc1C=O", "product": "COC(=O)c1co[c]c1C=O + [H]", "bond_dissociation_enthalpy_ev": 5.273}

{"substituent": "bromo", "molecule": "C[Si](C)(C)CCCBr", "product": "[CH2][Si](C)(C)C + [CH2]CBr", "bond_dissociation_enthalpy_ev": 3.680}
{"substituent": "H", "molecule": "CCC[Si](C)(C)C", "product": "[CH2]C + [CH2][Si](C)(C)C", "bond_dissociation_enthalpy_ev": 3.711}
{"substituent": "2-oxopropyl", "molecule": "CC(=O)CCCC[Si](C)(C)C", "product": "[CH2]CCC(C)=O + [CH2][Si](C)(C)C", "bond_dissociation_enthalpy_ev": 3.746}
{"substituent": "methoxymethyl", "molecule": "COCCCC[Si](C)(C)C", "product": "[CH2]CCOC + [CH2][Si](C)(C)C", "bond_dissociation_enthalpy_ev": 3.747}
{"substituent": "propargyl", "molecule": "C#CCCCC[Si](C)(C)C", "product": "C#CCC[CH2] + [CH2][Si](C)(C)C", "bond_dissociation_enthalpy_ev": 3.750}
{"substituent": "hydroxy", "molecule": "C[Si](C)(C)CCCO", "product": "[CH2][Si](C)(C)C + [CH2]CO", "bond_dissociation_enthalpy_ev": 3.757}
{"substituent": "chloro", "molecule": "C[Si](C)(C)CCCCl", "product": "[CH2][Si](C)(C)C + [CH2]CCl", "bond_dissociation_enthalpy_ev": 3.758}